**Isomers, computed (gas phase, 298.15 K)**

**C6H6ClN (±0.18 kcal/mol)**

isomer           relative enthalpy (kcal/mol)
C#CC/N=C/C=C/Cl  0.0
C#CC/N=C/C=C\Cl  0.1
C#CC/N=C\C=C\Cl  2.7
C#CC/N=C\C=C/Cl  3.4

**C13H9F3S (±0.7 kcal/mol)**

isomer                           relative enthalpy (kcal/mol)
FC(F)(F)c1cccc(/C=C/c2cccs2)c1   0.0
FC(F)(F)c1ccc(/C=C/c2cccs2)cc1   0.0
C=Cc1ccc(-c2ccc(C(F)(F)F)cc2)s1  0.3